Isomers, computed (isolated molecules, 298.15 K)

C9H18N2O3 (±0.2 kcal/mol):

{"isomer": "CCOC(=O)[C@@H]1COCCC[C@H]1NN", "relative_enthalpy_kcal_per_mol": 0.0}
{"isomer": "CCOC(=O)[C@@H]1COCCC[C@@H]1NN", "relative_enthalpy_kcal_per_mol": 0.2}

C10H6N2S (±0.6 kcal/mol):

{"isomer": "c1cnc2ccc3sncc3c2c1", "relative_enthalpy_kcal_per_mol": 0.0}
{"isomer": "c1cc2ccc3nscc3c2cn1", "relative_enthalpy_kcal_per_mol": 3.7}
{"isomer": "N#Cc1ccc2ccc(S)cc2n1", "relative_enthalpy_kcal_per_mol": 9.5}
{"isomer": "N#CC(=S)Cc1ccc(C#N)cc1", "relative_enthalpy_kcal_per_mol": 34.0}

C15H24N4O3 (±0.3 kcal/mol):

{"isomer": "CCOC[C@@H]1CNCc2[nH]c(NC(=O)[C@@H]3C[C@H]3CCO)nc21", "relative_enthalpy_kcal_per_mol": 0.0}
{"isomer": "CCOC[C@@H]1CNCc2[nH]c(NC(=O)[C@H]3C[C@H]3CCO)nc21", "relative_enthalpy_kcal_per_mol": 0.5}
{"isomer": "CCOC[C@@H]1CNCc2[nH]c(NC(=O)[C@H]3C[C@@H]3CCO)nc21", "relative_enthalpy_kcal_per_mol": 1.4}
{"isomer": "CCOC[C@@H]1CNCc2[nH]c(NC(=O)[C@@H]3C[C@@H]3CCO)nc21", "relative_enthalpy_kcal_per_mol": 2.0}

C16H18N4O2S2 (±0.3 kcal/mol):

{"isomer": "O=[N+]([O-])[C@@H]1CCCCC[C@@H](C#Cc2nnc(Nc3ccsc3)s2)C1", "relative_enthalpy_kcal_per_mol": 0.0}
{"isomer": "O=[N+]([O-])[C@@H]1CCCCC[C@H](C#Cc2nnc(Nc3ccsc3)s2)C1", "relative_enthalpy_kcal_per_mol": 0.3}

C6H7F2N (±0.4 kcal/mol):

{"isomer": "Cc1ccc(C(F)F)[nH]1", "relative_enthalpy_kcal_per_mol": 0.0}
{"isomer": "FCc1ccc(CF)[nH]1", "relative_enthalpy_kcal_per_mol": 10.6}
{"isomer": "N#CCC/C=C/C(F)F", "relative_enthalpy_kcal_per_mol": 16.8}
{"isomer": "Cn1cc(F)c(CF)c1", "relative_enthalpy_kcal_per_mol": 21.5}

C13H12FN (±0.2 kcal/mol):

{"isomer": "N#CC/C=C(\\c1ccc(F)cc1)C1CC1", "relative_enthalpy_kcal_per_mol": 0.0}
{"isomer": "N#CC/C=C(/c1ccc(F)cc1)C1CC1", "relative_enthalpy_kcal_per_mol": 0.5}

C12H21NO (±0.2 kcal/mol):

{"isomer": "C1CCN[C@@]23CCC[C@@H]2OC[C@H]3CC1", "relative_enthalpy_kcal_per_mol": 0.0}
{"isomer": "C1CCN[C@@]23CCC[C@@H]2OC[C@@H]3CC1", "relative_enthalpy_kcal_per_mol": 0.3}
{"isomer": "C1CCN[C@@]23CCC[C@H]2OC[C@H]3CC1", "relative_enthalpy_kcal_per_mol": 12.0}
{"isomer": "C1CCN[C@@]23CCC[C@H]2OC[C@@H]3CC1", "relative_enthalpy_kcal_per_mol": 17.1}

C5H4N6OS (±0.6 kcal/mol):

{"isomer": "O=C(Nc1cscn1)c1nnn[nH]1", "relative_enthalpy_kcal_per_mol": 0.0}
{"isomer": "O=C(Cc1ncsn1)n1ncnn1", "relative_enthalpy_kcal_per_mol": 14.4}